Computed vibrations (isolated molecules, harmonic):

F[N@@]1C[C@H]1c1ccccc1, C8H8FN

Vibrational wavenumbers, cm⁻¹: 16, 98, 188, 236, 373, 410, 426, 467, 527, 627, 633, 707, 728, 751, 787, 843, 858, 929, 953, 989, 1003, 1008, 1020, 1050, 1088, 1108, 1120, 1174, 1179, 1200, 1202, 1260, 1326, 1355, 1415, 1480, 1493, 1541, 1634, 1657, 3153, 3160, 3179, 3184, 3193, 3201, 3210, 3254
Zero-point energy: 373.2 kJ/mol
Entropy at 298.15 K (vibrations below 60 cm^-1 counted as 60): 374.9 J/(mol K)
Rotational constants (GHz): 3.011, 0.916, 0.847

F[N@@]1C[C@@H]1c1cccs1, C6H6FNS

Vibrational wavenumbers, cm⁻¹: 17, 112, 146, 278, 314, 392, 458, 520, 577, 591, 709, 725, 763, 802, 854, 861, 875, 921, 930, 998, 1056, 1080, 1097, 1117, 1154, 1159, 1232, 1270, 1389, 1403, 1476, 1492, 1584, 3151, 3188, 3220, 3234, 3258, 3260
Zero-point energy: 285.1 kJ/mol
Entropy at 298.15 K (vibrations below 60 cm^-1 counted as 60): 373.2 J/(mol K)
Rotational constants (GHz): 3.674, 0.805, 0.722

F[N@@]1C[C@H]1c1cccs1, C6H6FNS

Vibrational wavenumbers, cm⁻¹: 24, 116, 170, 248, 360, 440, 469, 525, 571, 652, 684, 713, 730, 764, 818, 847, 872, 917, 927, 992, 1064, 1080, 1101, 1119, 1172, 1203, 1253, 1279, 1356, 1421, 1478, 1494, 1582, 3146, 3173, 3211, 3228, 3247, 3255
Zero-point energy: 285.3 kJ/mol
Entropy at 298.15 K (vibrations below 60 cm^-1 counted as 60): 369.6 J/(mol K)
Rotational constants (GHz): 3.047, 1.032, 0.941

Fc1ccc([C@@H]2C[N@@]2[C@H]2CO2)cc1, C10H10FNO

Vibrational wavenumbers, cm⁻¹: 34, 52, 80, 122, 171, 250, 292, 301, 407, 419, 424, 441, 522, 540, 577, 644, 726, 733, 799, 831, 841, 853, 868, 906, 923, 956, 972, 985, 1029, 1034, 1058, 1106, 1111, 1120, 1126, 1160, 1173, 1174, 1205, 1243, 1263, 1268, 1307, 1319, 1329, 1421, 1433, 1460, 1510, 1527, 1556, 1644, 1662, 3060, 3115, 3121, 3126, 3179, 3198, 3216, 3216, 3218, 3223
Zero-point energy: 476.0 kJ/mol
Entropy at 298.15 K (vibrations below 60 cm^-1 counted as 60): 436.6 J/(mol K)
Rotational constants (GHz): 2.412, 0.341, 0.328

Fc1ccc([C@@H]2CN2c2cccs2)cc1, C12H10FNS

Vibrational wavenumbers, cm⁻¹: 28, 38, 46, 100, 145, 167, 258, 268, 351, 396, 412, 423, 437, 505, 526, 541, 574, 605, 642, 692, 704, 735, 740, 755, 819, 831, 840, 851, 861, 894, 906, 926, 957, 983, 1002, 1034, 1058, 1092, 1100, 1110, 1128, 1152, 1174, 1184, 1240, 1251, 1266, 1289, 1319, 1327, 1392, 1417, 1456, 1498, 1504, 1556, 1582, 1644, 1662, 3121, 3139, 3180, 3196, 3214, 3216, 3217, 3221, 3227, 3258
Zero-point energy: 498.7 kJ/mol
Entropy at 298.15 K (vibrations below 60 cm^-1 counted as 60): 467.4 J/(mol K)
Rotational constants (GHz): 1.704, 0.227, 0.219

Fc1ccc(N2C[C@@H]2Br)cc1, C8H7BrFN

Vibrational wavenumbers, cm⁻¹: 44, 75, 95, 200, 219, 309, 386, 386, 425, 450, 501, 541, 633, 649, 694, 725, 822, 838, 853, 924, 948, 950, 969, 1011, 1030, 1082, 1111, 1128, 1151, 1170, 1218, 1262, 1285, 1315, 1321, 1374, 1447, 1501, 1550, 1646, 1661, 3117, 3178, 3190, 3193, 3217, 3217, 3226
Zero-point energy: 348.3 kJ/mol
Entropy at 298.15 K (vibrations below 60 cm^-1 counted as 60): 414.6 J/(mol K)
Rotational constants (GHz): 2.829, 0.297, 0.273